## Bond dissociation enthalpies (calculated, isolated molecules, 298.15 K, ±0.4 kcal/mol)

### Fc1ccnnc1Br

bond: radicals formed, bond dissociation enthalpy (kcal/mol)
C-F: [F] (fluorine atom) + Brc1[c]ccnn1, 123.3
C-H: Fc1[c]cnnc1Br + [H] (hydrogen atom), 114.2
C-H: Fc1c[c]nnc1Br + [H] (hydrogen atom), 110.0
C-Br: Fc1[c]nncc1 + [Br] (bromine atom), 76.4

### Fc1ccnnn1

C-F: [F] (fluorine atom) + [c]1ccnnn1, 124.0
C-H: Fc1[c]cnnn1 + [H] (hydrogen atom), 113.5
C-H: Fc1c[c]nnn1 + [H] (hydrogen atom), 109.3

### Fc1ccns1

C-F: [F] (fluorine atom) + [c]1ccns1, 122.9
C-H: Fc1[c]cns1 + [H] (hydrogen atom), 118.3
C-H: Fc1c[c]ns1 + [H] (hydrogen atom), 110.2